**Conformers, calculated (isolated molecules, atoms numbered as in the SMILES, hydrogens last, ±0.1 kcal/mol)**

CC(=O)N[C@@H]1CC[C@@H]([Si](C)(C)C)C1

conformer  shape                                                      energy above the lowest (kcal/mol)
1          C1-C2-N4-C5 -180°; C2-N4-C5-C6 -162°; C7-C8-Si9-C10 -176°  0.00
2          C1-C2-N4-C5 -179°; C2-N4-C5-C6 -77°; C7-C8-Si9-C10 176°    0.12
3          C1-C2-N4-C5 178°; C2-N4-C5-C6 -80°; C7-C8-Si9-C10 -55°     0.16
4          C1-C2-N4-C5 180°; C2-N4-C5-C6 -171°; C7-C8-Si9-C10 -174°   0.18
5          C1-C2-N4-C5 179°; C2-N4-C5-C6 -167°; C7-C8-Si9-C10 -61°    0.26

CC(=O)N[C@@H]1CC[C@@H](c2ccco2)C1

conformer  shape                                                     energy above the lowest (kcal/mol)
1          C1-C2-N4-C5 -178°; C2-N4-C5-C6 65°; C7-C8-C9-C10 -122°    0.00
2          C1-C2-N4-C5 178°; C2-N4-C5-C6 -172°; C7-C8-C9-C10 -122°   0.33
3          C1-C2-N4-C5 179°; C2-N4-C5-C6 -78°; C7-C8-C9-C10 -118°    0.41
4          C1-C2-N4-C5 175°; C2-N4-C5-C6 -169°; C7-C8-C9-C10 -121°   0.42
5          C1-C2-N4-C5 -177°; C2-N4-C5-C6 -161°; C7-C8-C9-C10 -122°  0.77

CC(=O)N[C@@H]1CC[C@H](c2ccco2)C1

conformer  shape                                                    energy above the lowest (kcal/mol)
1          C1-C2-N4-C5 178°; C2-N4-C5-C6 -81°; C7-C8-C9-C10 117°    0.00
2          C1-C2-N4-C5 176°; C2-N4-C5-C6 -79°; C7-C8-C9-C10 117°    0.02
3          C1-C2-N4-C5 -175°; C2-N4-C5-C6 -161°; C7-C8-C9-C10 7°    0.88
4          C1-C2-N4-C5 178°; C2-N4-C5-C6 -79°; C7-C8-C9-C10 -5°     1.21
5          C1-C2-N4-C5 -177°; C2-N4-C5-C6 -158°; C7-C8-C9-C10 122°  1.90

CC(=O)N[C@@H]1CC[C@H](c2ccncc2)C1

conformer  shape                                                    energy above the lowest (kcal/mol)
1          C1-C2-N4-C5 178°; C2-N4-C5-C6 59°; C7-C8-C9-C10 121°     0.00
2          C1-C2-N4-C5 174°; C2-N4-C5-C6 -172°; C7-C8-C9-C10 107°   0.57
3          C1-C2-N4-C5 -178°; C2-N4-C5-C6 -161°; C7-C8-C9-C10 -54°  0.73
4          C1-C2-N4-C5 178°; C2-N4-C5-C6 -80°; C7-C8-C9-C10 131°    0.84
5          C1-C2-N4-C5 177°; C2-N4-C5-C6 -79°; C7-C8-C9-C10 120°    0.96

CC(=O)O[C@@H]1CC[C@@H](B(O)O)C1

conformer  shape                                                                                            energy above the lowest (kcal/mol)
1          C1-C2-O4-C5 178°; C2-O4-C5-C6 -78°; C7-C8-B9-O10 -120°; C8-B9-O10-H22 0°; C8-B9-O11-H23 -180°    0.00
2          C1-C2-O4-C5 -178°; C2-O4-C5-C6 -78°; C7-C8-B9-O10 77°; C8-B9-O10-H22 -177°; C8-B9-O11-H23 -2°    0.03
3          C1-C2-O4-C5 178°; C2-O4-C5-C6 -78°; C7-C8-B9-O10 -56°; C8-B9-O10-H22 180°; C8-B9-O11-H23 1°      0.54
4          C1-C2-O4-C5 -180°; C2-O4-C5-C6 -165°; C7-C8-B9-O10 72°; C8-B9-O10-H22 -178°; C8-B9-O11-H23 178°  2.79

CC(=O)O[C@@H]1CC[C@H](B(O)O)C1

conformer  shape                                                                                            energy above the lowest (kcal/mol)
1          C1-C2-O4-C5 179°; C2-O4-C5-C6 -78°; C7-C8-B9-O10 -171°; C8-B9-O10-H22 -178°; C8-B9-O11-H23 -3°   0.00
2          C1-C2-O4-C5 179°; C2-O4-C5-C6 -79°; C7-C8-B9-O10 109°; C8-B9-O10-H22 2°; C8-B9-O11-H23 178°      0.38
3          C1-C2-O4-C5 180°; C2-O4-C5-C6 -169°; C7-C8-B9-O10 27°; C8-B9-O10-H22 -2°; C8-B9-O11-H23 2°       2.18
4          C1-C2-O4-C5 -179°; C2-O4-C5-C6 -81°; C7-C8-B9-O10 79°; C8-B9-O10-H22 -177°; C8-B9-O11-H23 177°   2.86
5          C1-C2-O4-C5 -180°; C2-O4-C5-C6 -81°; C7-C8-B9-O10 -33°; C8-B9-O10-H22 -177°; C8-B9-O11-H23 177°  3.07